Calculated bonds broken and formed (isolated molecules, 298.15 K, bond dissociation enthalpies in kJ/mol, ±2 kJ/mol):

ClCc1nccnn1 + Cl → ClCc1nncc(Cl)n1 + [H][H]: ΔH 59.3 kJ/mol
  broken: C-H in ClCc1nccnn1 441.5, Cl-H in Cl 431.1
  formed: C-Cl in ClCc1nncc(Cl)n1 377.9, H-H in [H][H] 435.4

CCC1CCCC1Br + Cl → CCl + CC1CCCC1Br: ΔH 32.8 kJ/mol
  broken: C-C in CCC1CCCC1Br 377.4, Cl-H in Cl 431.1
  formed: C-Cl in CCl 349.7, C-H in CC1CCCC1Br 426.0